**Cu6 clusters (machine-learned potential, ±0.05 eV), computed**

| isomer | shape | neighbours per atom | mean bond (Å) | relative energy (eV) |
| --- | --- | --- | --- | --- |
| A | flat | 3.0 | 2.37 | 0.0 |
| B | flattened | 3.3 | 2.39 | 0.1 |
| C | compact | 4.0 | 2.42 | 0.2 |
| D | compact | 4.0 | 2.47 | 0.3 |

Isomer A (Å):
6
Cu6
Cu      1.377     -1.182      0.181
Cu      0.812      1.078      0.437
Cu      0.319      3.357      0.665
Cu      3.105      0.400      0.157
Cu      4.784      2.035      0.137
Cu      2.563      2.734      0.408

Isomer B (Å):
Cu (-1.51, -1.23, -0.19); Cu (0.56, -1.79, 1.01); Cu (-1.19, 0.94, -1.30); Cu (-0.12, 0.41, 0.69); Cu (2.17, 0.04, 0.64); Cu (1.09, 1.72, -0.79)

Isomer C (Å):
Cu -5.480 -0.526 0.168
Cu -3.292 0.564 0.025
Cu -3.393 -1.684 -0.380
Cu -4.291 -0.189 -2.006
Cu -1.581 -0.835 0.918
Cu -3.884 -0.909 1.890

---

**Ge5 clusters (machine-learned potential, ±0.05 eV)**

| isomer | shape | neighbours per atom | mean bond (Å) | relative energy (eV) |
| --- | --- | --- | --- | --- |
| A | round | 2.4 | 2.43 | 0.0 |
| B | compact | 2.4 | 2.46 | 0.7 |
| C | compact | 3.2 | 2.56 | 0.8 |
| D | compact | 3.2 | 2.58 | 1.1 |
| E | flat | 2.8 | 2.46 | 1.4 |

Isomer A (Å):
Ge (-1.65, 0.48, 0.28); Ge (-0.21, 2.01, -0.94); Ge (0.50, -0.09, 1.25); Ge (1.26, 0.08, -1.05); Ge (0.83, 2.32, 1.23)

Isomer B (Å):
Ge (-1.23, 3.03, 1.11); Ge (-0.52, 1.52, -0.95); Ge (0.20, 1.25, 1.91); Ge (1.48, 2.35, 0.11); Ge (-2.61, 2.71, -0.85)

Isomer C (Å):
atom,x,y,z
Ge,-1.390,0.493,-1.280
Ge,1.565,0.260,0.996
Ge,0.943,-0.506,-1.342
Ge,-0.860,-0.455,1.004
Ge,0.183,1.878,-0.111

---

**Na6 clusters (machine-learned potential, ±0.05 eV)**

{"isomer": "A", "shape": "flattened", "neighbours per atom": "3.3", "mean bond (Å)": "3.48", "relative energy (eV)": "0.0"}
{"isomer": "B", "shape": "flat", "neighbours per atom": "3.0", "mean bond (Å)": "3.48", "relative energy (eV)": "0.1"}
{"isomer": "C", "shape": "flattened", "neighbours per atom": "2.7", "mean bond (Å)": "3.41", "relative energy (eV)": "0.1"}

Isomer A (Å):
atom,x,y,z
Na,-1.960,-1.799,1.778
Na,1.846,-0.247,-2.280
Na,-0.451,-2.787,-1.286
Na,1.794,2.279,0.226
Na,-0.985,0.478,-0.546
Na,-0.556,1.326,2.716

Isomer B (Å):
6
Na6
Na     -2.642      3.742     -0.150
Na     -1.193     -2.489      2.211
Na      3.321      0.799     -1.694
Na      1.111     -0.944      0.228
Na      0.371      2.380     -1.013
Na     -2.039      0.618      1.071

Isomer C (Å):
Na -0.020 0.684 -2.526
Na 0.552 0.063 0.785
Na 2.613 2.680 0.014
Na 0.377 -2.515 -1.384
Na -0.356 3.828 -1.229
Na 3.768 0.008 1.794

---

**Si5 clusters (from a machine-learned potential, ±0.5 kcal/mol)**

isomer,shape,neighbours per atom,mean bond (Å),relative energy (kcal/mol)
A,round,2.4,2.30,0
B,compact,3.2,2.39,16
C,compact,3.2,2.41,24
D,flat,2.8,2.31,27

Isomer A (Å):
5
Si5
Si     -0.390     -0.791      1.347
Si     -1.324     -0.295     -0.695
Si     -0.717      1.850     -0.132
Si      1.160      0.719      0.566
Si      0.859     -0.424     -1.406

Isomer B (Å):
5
Si5
Si     -0.522     -1.349      0.787
Si     -1.229     -0.240     -1.194
Si     -1.239      1.962     -0.299
Si      0.528      0.784      0.768
Si     -1.955      0.377      1.168

Isomer C (Å):
Si (-0.34, -1.21, -0.52); Si (0.94, 0.21, 0.82); Si (-1.44, -0.19, 1.26); Si (-2.40, -0.56, -1.10); Si (-0.39, 1.05, -1.06)